Conformers (computed, gas phase, atoms numbered as in the SMILES, hydrogens last, ±0.1 kcal/mol)

NC[C@H]1CCC[C@@H]([N+](=O)[O-])O1:

conformer: shape | energy above the lowest (kcal/mol)
1: H12-N1-C2-C3 63°; N1-C2-C3-C4 177°; C6-C7-N8-O9 -75°; C2 on C3 equatorial; N8 on C7 equatorial | 0.00
2: H12-N1-C2-C3 -62°; N1-C2-C3-C4 180°; C6-C7-N8-O9 -76°; C2 on C3 equatorial; N8 on C7 equatorial | 0.41
3: H12-N1-C2-C3 80°; N1-C2-C3-C4 67°; C6-C7-N8-O9 96°; C2 on C3 equatorial; N8 on C7 equatorial | 1.39
4: H12-N1-C2-C3 -48°; N1-C2-C3-C4 -58°; C6-C7-N8-O9 115° | 1.81
5: H12-N1-C2-C3 -61°; N1-C2-C3-C4 180°; C6-C7-N8-O9 109° | 2.21

NCC[SiH2]Br:

1: H6-N1-C2-C3 170°; N1-C2-C3-Si4 -44°; C2-C3-Si4-Br5 -159° | 0.00
2: H6-N1-C2-C3 -70°; N1-C2-C3-Si4 -52°; C2-C3-Si4-Br5 -50° | 0.87
3: H6-N1-C2-C3 179°; N1-C2-C3-Si4 -177°; C2-C3-Si4-Br5 -64° | 1.52
4: H6-N1-C2-C3 -58°; N1-C2-C3-Si4 -179°; C2-C3-Si4-Br5 -180° | 2.09
5: H6-N1-C2-C3 62°; N1-C2-C3-Si4 177°; C2-C3-Si4-Br5 178° | 2.12

CC(=O)Oc1ccnc(S(C)(=O)=O)c1:

1: C1-C2-O4-C5 -180°; C2-O4-C5-C6 -48°; N8-C9-S10-C11 48° | 0.00
2: C1-C2-O4-C5 177°; C2-O4-C5-C6 130°; N8-C9-S10-C11 -53° | 0.31
3: C1-C2-O4-C5 -175°; C2-O4-C5-C6 -125°; N8-C9-S10-C11 51° | 0.36
4: C1-C2-O4-C5 -176°; C2-O4-C5-C6 -134°; N8-C9-S10-C11 -45° | 0.59

N#CCOC(=O)NCF:

1: C2-C3-O4-C5 -81°; C3-O4-C5-O6 -4°; O4-C5-N7-C8 170°; C5-N7-C8-F9 -86° | 0.00
2: C2-C3-O4-C5 -180°; C3-O4-C5-O6 0°; O4-C5-N7-C8 -170°; C5-N7-C8-F9 86° | 0.19
3: C2-C3-O4-C5 -82°; C3-O4-C5-O6 -3°; O4-C5-N7-C8 12°; C5-N7-C8-F9 78° | 1.13
4: C2-C3-O4-C5 -80°; C3-O4-C5-O6 -3°; O4-C5-N7-C8 -15°; C5-N7-C8-F9 -78° | 1.61

CC(=O)[C@]1(C#Cc2cnccn2)CC[C@H]2CCN[C@H]21:

1: C1-C2-C4-C5 -46° | 0.00
2: C1-C2-C4-C5 -28° | 0.34
3: C1-C2-C4-C5 -25° | 0.36
4: C1-C2-C4-C5 -59° | 0.95
5: C1-C2-C4-C5 -46° | 1.05

CC(=O)[C@]1(C#Cc2cnccn2)CC[C@H]2CCN[C@@H]21:

1: C1-C2-C4-C5 -34° | 0.00
2: C1-C2-C4-C5 -34° | 0.06
3: C1-C2-C4-C5 -32° | 1.69
4: C1-C2-C4-C5 -32° | 1.83
5: C1-C2-C4-C5 38°; hydrogen bond N18-H···O3 2.23 Å | 2.87